# Tautomeric equilibria, calculated (isolated molecules, 298.15 K, ±3 kJ/mol)

tautomer A: tautomer B, ΔH (A to B) (kJ/mol), ΔG (A to B) (kJ/mol)
C=C(O)NCCc1cccc(OC)c1: COc1cccc(CCNC(C)=O)c1, -102.3, -106.5
COc1cccc(CCN=C(C)O)c1: COc1cccc(CCNC(C)=O)c1, -51.6, -55.6